Calculated geometry (isolated molecules, Å, at the energy minimum):

21
C6H10O5
H 4.50 -1.36 -1.16
O -2.16 -0.79 1.52
H -0.35 1.99 -0.69
H 1.18 -2.22 -0.84
H -1.78 2.53 1.14
C 0.09 0.01 -0.23
C -1.39 1.51 1.15
H -1.70 0.89 -0.92
H -3.39 0.71 1.02
H -1.25 -0.90 1.82
C 1.35 -1.42 -1.56
O 3.65 -1.79 -1.30
O 0.62 -0.47 0.74
H 1.31 -1.82 -2.57
O 2.96 0.34 -1.19
C 2.72 -0.82 -1.32
C -0.88 1.15 -0.24
C -2.50 0.58 1.63
O 0.35 -0.43 -1.48
H -0.56 1.49 1.85
H -2.76 0.84 2.66

Structure: O=C(O)COC(=O)CCCO

19
C5H8O5S
H 1.83 -0.93 2.05
O -0.96 0.24 -1.88
C -1.05 1.29 -1.33
C 0.16 -3.00 -0.49
C 0.06 1.88 -0.44
O 0.01 1.20 1.84
O 0.96 -0.17 0.32
H -0.71 -3.18 0.14
H -1.93 2.87 -0.89
O -0.31 3.13 0.07
H 0.36 -3.90 -1.08
C 0.35 0.93 0.71
H -0.02 -2.16 -1.16
H 0.12 -1.33 1.79
C 1.09 -1.21 1.31
O -2.12 2.08 -1.43
H -0.41 3.00 1.03
S 1.62 -2.70 0.51
H 0.96 1.97 -1.06

Structure: CSCOC(=O)[C@H](O)C(=O)O

20
C5H8FN3O2S
O -1.31 1.76 -2.20
N 0.49 -0.09 0.23
C -0.18 -0.26 1.50
C -0.43 0.08 -0.81
C 1.82 -0.43 0.02
H -2.49 0.19 -0.72
H -0.23 -0.52 -1.70
H -2.37 -0.28 1.77
C -1.60 0.17 1.15
H -0.73 -2.52 1.14
S -0.11 -1.95 2.18
N -1.70 -0.20 -0.22
F -1.70 1.56 1.32
H 0.23 0.38 2.27
N -0.42 1.54 -1.39
H 3.50 -0.65 -1.20
H 2.31 -0.79 0.91
H 2.01 0.05 -2.05
O 0.44 2.31 -1.04
C 2.47 -0.34 -1.15

Structure: C=CN1[C@H](S)[C@@H](F)N[C@H]1[N+](=O)[O-]

20
C5H8FN3O2S
H -0.24 -0.34 2.10
N -0.13 -1.70 -0.79
C 0.64 2.30 1.43
C 0.94 1.49 0.41
H 0.24 -2.52 -1.24
H 1.67 1.77 -0.33
N 0.00 0.22 -2.24
O -1.09 0.74 -2.14
H 1.17 3.24 1.52
O 0.70 0.19 -3.24
C -0.46 -1.85 0.58
H -0.11 2.07 2.16
H -1.35 -2.45 0.74
H -2.36 0.29 -0.29
C -0.57 -0.41 1.06
N 0.38 0.24 0.20
H 1.65 -0.59 -1.27
F 0.58 -2.47 1.28
S -2.27 0.25 1.05
C 0.60 -0.49 -0.98

Structure: C=CN1[C@@H](S)[C@H](F)N[C@H]1[N+](=O)[O-]

20
C5H8FN3O2S
F -0.86 2.39 0.34
N -0.24 -0.50 -0.06
H 1.70 -0.39 -0.87
H 1.84 -2.18 0.52
C -0.86 1.60 -0.81
C -0.24 -1.86 0.21
O 2.62 1.48 0.60
N 0.46 1.29 -1.23
S -2.81 0.18 0.65
C 0.92 0.21 -0.40
H -1.83 -0.21 -1.42
H 0.73 -3.65 0.67
C 0.84 -2.60 0.47
O 1.24 0.50 1.97
H -1.23 -2.29 0.22
C -1.43 0.21 -0.50
N 1.65 0.78 0.86
H -2.17 0.81 1.64
H -1.42 2.15 -1.57
H 1.10 2.07 -1.29

Structure: C=CN1[C@@H](S)[C@@H](F)N[C@H]1[N+](=O)[O-]

46
C17H22N2O5
C 0.86 1.41 -0.63
C -0.27 0.34 1.30
H -1.50 -1.76 3.77
C -1.35 -1.73 -1.04
N 1.36 3.57 -0.71
C -0.84 -0.98 3.38
H -1.17 -4.88 -0.60
C 2.84 -2.28 -1.24
H -1.53 1.65 -1.58
O 2.61 3.80 -2.65
C -2.64 -2.13 -1.03
O -2.68 -3.48 -0.84
C -1.92 0.64 -1.48
H 2.35 -3.20 -0.92
H -1.08 -0.05 3.91
H -2.65 0.62 -0.68
C 1.92 2.99 -1.82
H -2.15 -0.67 1.71
O 1.75 -1.46 0.96
C -1.39 -3.83 -0.75
N -0.55 -2.86 -0.86
C -0.79 -0.35 -1.24
H -0.59 3.79 1.23
H 3.18 -2.37 -2.27
H 1.95 0.94 -2.56
C -1.09 -0.82 1.89
C 0.71 2.60 0.02
H 2.95 3.26 -3.37
O 0.50 -1.32 3.67
H -0.19 -0.40 -2.15
C -0.04 2.85 1.28
C 1.35 -0.94 -0.06
H 0.97 -1.48 2.84
H -1.36 1.71 2.53
C -0.99 1.68 1.51
H -1.85 1.77 0.85
H 1.44 4.54 -0.48
H 3.66 -2.05 -0.57
O 1.88 -1.22 -1.25
H -3.59 -1.63 -1.13
H -2.44 0.38 -2.41
H 0.65 2.94 2.13
H 0.64 0.41 1.89
C 0.24 0.11 -0.15
H -0.81 -1.76 1.42
C 1.63 1.65 -1.82

Structure: COC(=O)[C@]1([C@H](C)c2cocn2)c2cc(O)[nH]c2CC[C@H]1CCO